Calculated conformers (isolated molecules, atoms numbered as in the SMILES, hydrogens last, ±0.1 kcal/mol)

CC#C/C=N\OC(=O)Cc1ccco1

conformer	shape	relative energy (kcal/mol)
1	C4-N5-O6-C7 173°; N5-O6-C7-O8 -1°; O6-C7-C9-C10 29°; C7-C9-C10-C11 -115°	0.00
2	C4-N5-O6-C7 -177°; N5-O6-C7-O8 -1°; O6-C7-C9-C10 -51°; C7-C9-C10-C11 -86°	0.75
3	C4-N5-O6-C7 178°; N5-O6-C7-O8 1°; O6-C7-C9-C10 50°; C7-C9-C10-C11 85°	0.84
4	C4-N5-O6-C7 -177°; N5-O6-C7-O8 -1°; O6-C7-C9-C10 -64°; C7-C9-C10-C11 -85°	0.88
5	C4-N5-O6-C7 -174°; N5-O6-C7-O8 -173°; O6-C7-C9-C10 73°; C7-C9-C10-C11 -110°	1.16

CC#C[C@](N)(C#N)CCC(C)=O

conformer	shape	relative energy (kcal/mol)
1	C3-C4-N5-H16 -51°; C3-C4-C8-C9 -176°; C4-C8-C9-C10 82°; C8-C9-C10-C11 -157°	0.00
2	C3-C4-N5-H16 -175°; C3-C4-C8-C9 61°; C4-C8-C9-C10 179°; C8-C9-C10-C11 178°	1.11
3	C3-C4-N5-H16 -57°; C3-C4-C8-C9 53°; C4-C8-C9-C10 -86°; C8-C9-C10-C11 150°	1.44
4	C3-C4-N5-H16 -170°; C3-C4-C8-C9 -53°; C4-C8-C9-C10 88°; C8-C9-C10-C11 -150°	1.57
5	C3-C4-N5-H16 -60°; C3-C4-C8-C9 175°; C4-C8-C9-C10 175°; C8-C9-C10-C11 179°	1.59

N#C[C@](O)(CCc1ccccc1)C(N)=O

conformer	shape	relative energy (kcal/mol)
1	C2-C3-O4-H16 132°; C2-C3-C5-C6 64°; C3-C5-C6-C7 178°; C5-C6-C7-C8 95°; C2-C3-C13-N14 44°; hydrogen bond O4-H···O15 1.95 Å	0.00
2	C2-C3-O4-H16 117°; C2-C3-C5-C6 -175°; C3-C5-C6-C7 82°; C5-C6-C7-C8 -115°; C2-C3-C13-N14 54°; hydrogen bond O4-H···O15 1.91 Å	0.35
3	C2-C3-O4-H16 143°; C2-C3-C5-C6 -37°; C3-C5-C6-C7 -62°; C5-C6-C7-C8 -61°; C2-C3-C13-N14 26°; hydrogen bond O4-H···O15 1.98 Å	0.52
4	C2-C3-O4-H16 130°; C2-C3-C5-C6 78°; C3-C5-C6-C7 -62°; C5-C6-C7-C8 -74°; C2-C3-C13-N14 45°; hydrogen bond O4-H···O15 1.94 Å	0.93
5	C2-C3-O4-H16 145°; C2-C3-C5-C6 -57°; C3-C5-C6-C7 175°; C5-C6-C7-C8 -91°; C2-C3-C13-N14 30°; hydrogen bond O4-H···O15 2.04 Å	0.98

C#CCSc1conn1

conformer	shape	relative energy (kcal/mol)
1	C2-C3-S4-C5 61°; C3-S4-C5-C6 -102°	0.00
2	C2-C3-S4-C5 -180°; C3-S4-C5-C6 180°	2.41